Bonds broken and formed, calculated (isolated molecules, 298.15 K, bond dissociation enthalpies in kJ/mol, ±2 kJ/mol)

CSCCCCS + hydrogen chloride (Cl) → CSCCC(Cl)CS + hydrogen ([H][H]); broken C-H in CSCCCCS 406.2, Cl-H in hydrogen chloride (Cl) 431.1; formed C-Cl in CSCCC(Cl)CS 348.1, H-H in hydrogen ([H][H]) 435.4; ΔH 837.3 - 783.5 = 53.8 kJ/mol

ClCCCCCc1ccccc1 + bromine (BrBr) → BrCCCc1ccccc1 + ClCCBr; broken C-C in ClCCCCCc1ccccc1 372.7, Br-Br in bromine (BrBr) 192.5; formed C-Br in BrCCCc1ccccc1 302.9, C-Br in ClCCBr 293.3; ΔH 565.2 - 596.2 = -31.0 kJ/mol

FC(F)(F)CCCCCl + hydrogen ([H][H]) → fluoroform (FC(F)F) + CCCCCl; broken C-C in FC(F)(F)CCCCCl 423.5, H-H in hydrogen ([H][H]) 435.4; formed C-H in fluoroform (FC(F)F) 446.1, C-H in CCCCCl 423.9; ΔH 858.9 - 870.0 = -11.1 kJ/mol

N#CCCCCOS(=O)(=O)O + ammonia (N) → N#CCCCCN + O=S(=O)(O)O; broken C-O in N#CCCCCOS(=O)(=O)O 395.9, N-H in ammonia (N) 448.6; formed C-N in N#CCCCCN 359.6, O-H in O=S(=O)(O)O 459.1; ΔH 844.5 - 818.7 = 25.8 kJ/mol